## Bond strengths of CC(=O)NC(Nc1cccnc1)c1cn[nH]n1 (calculated, isolated molecules, 298.15 K, from a machine-learned potential, ±0.6 kcal/mol)

| bond | radicals formed | bond dissociation enthalpy (kcal/mol) |
| --- | --- | --- |
| C-H | CC(=O)NC(Nc1cccnc1)c1[c]n[nH]n1 + [H] | 121.0 |
| C-H | CC(=O)NC(Nc1c[c]cnc1)c1cn[nH]n1 + [H] | 112.7 |
| N-H | CC(=O)[N]C(Nc1cccnc1)c1cn[nH]n1 + [H] | 111.1 |
| C-H | CC(=O)NC(Nc1[c]ccnc1)c1cn[nH]n1 + [H] | 110.6 |
| N-H | CC(=O)NC(Nc1cccnc1)C1=N[N]N=C1 + [H] | 109.2 |
| C-H | CC(=O)NC(Nc1cc[c]nc1)c1cn[nH]n1 + [H] | 108.0 |
| C-H | CC(=O)NC(Nc1[c]nccc1)c1cn[nH]n1 + [H] | 104.7 |
| C-C | CC(=O)N[CH]Nc1cccnc1 + [c]1cn[nH]n1 | 104.5 |
| C-N | CC(=O)NC([NH])c1cn[nH]n1 + [c]1cccnc1 | 102.6 |
| C-H | [CH2]C(=O)NC(Nc1cccnc1)c1cn[nH]n1 + [H] | 98.6 |
| C-N | C[C]=O + [NH]C(Nc1cccnc1)c1cn[nH]n1 | 97.6 |
| N-H | CC(=O)NC([N]c1cccnc1)c1cn[nH]n1 + [H] | 91.2 |
| C-C | [CH3] + O=[C]NC(Nc1cccnc1)c1cn[nH]n1 | 89.2 |
| C-H | CC(=O)N[C](Nc1cccnc1)c1cn[nH]n1 + [H] | 81.6 |
| C-N | CC([NH])=O + [CH](Nc1cccnc1)c1cn[nH]n1 | 79.6 |
| C-N | CC(=O)N[CH]c1cn[nH]n1 + [NH]c1cccnc1 | 59.8 |